Distorted molecules, calculated positions (Å) and forces (eV/Å, ±0.009). Atoms in the order of the SMILES, hydrogens last

## CO[C@](O)(CSC)P(C)C

Energy above the relaxed shape: 2.014 eV

Positions:
C1 -2.559 0.172 -0.298
O2 -1.218 0.053 -0.765
C3 -0.227 0.301 0.304
O4 -0.483 1.359 1.149
C5 1.169 0.500 -0.426
S6 1.201 2.279 -1.080
C7 0.381 2.095 -2.577
P8 -0.329 -1.241 1.491
C9 1.057 -0.887 2.673
C10 0.616 -2.556 0.382
H11 -2.750 1.116 0.118
H12 -2.690 -0.648 0.452
H13 -3.171 -0.114 -1.269
H14 -0.331 2.103 0.692
H15 1.872 0.413 0.267
H16 1.230 -0.220 -1.239
H17 0.741 1.279 -3.208
H18 0.419 2.963 -3.103
H19 -0.855 1.857 -2.340
H20 1.122 -1.699 3.292
H21 0.763 0.028 3.120
H22 1.995 -0.690 2.191
H23 1.592 -2.172 0.102
H24 0.047 -2.646 -0.572
H25 0.636 -3.469 0.817

Forces:
C1 -0.372 -3.418 -2.118
O2 1.372 1.146 1.206
C3 0.706 -1.843 -0.690
O4 -1.502 -4.260 2.488
C5 -5.157 1.380 -2.552
S6 1.499 -1.115 1.726
C7 -4.849 -3.404 0.546
P8 1.344 -0.822 -1.406
C9 -0.854 1.604 -2.511
C10 -1.624 4.036 -1.790
H11 -0.516 1.228 0.326
H12 -0.444 0.848 -0.403
H13 0.862 0.961 2.206
H14 0.998 4.629 -2.674
H15 3.261 -0.300 2.676
H16 0.286 0.203 -0.018
H17 0.052 0.068 0.246
H18 0.191 2.581 -1.421
H19 3.489 0.591 -0.922
H20 0.222 -1.754 1.893
H21 -0.208 0.613 1.069
H22 0.545 -0.170 -0.373
H23 0.249 -0.159 0.277
H24 0.215 0.052 0.647
H25 0.236 -2.695 1.576

## N#CC/C=C\CC=O

Energy above the relaxed shape: 1.032 eV

Positions:
N1 1.265 -0.375 2.302
C2 0.349 0.211 1.821
C3 -0.763 0.965 1.235
C4 -1.366 0.198 0.160
C5 -0.878 -0.585 -0.819
C6 0.570 -0.965 -0.884
C7 1.474 0.315 -1.035
O8 1.073 1.372 -1.139
H9 -0.347 1.876 0.864
H10 -1.431 1.204 2.026
H11 -2.526 0.331 0.110
H12 -1.566 -1.129 -1.499
H13 0.724 -1.623 -1.799
H14 0.924 -1.468 -0.113
H15 2.492 -0.040 -1.218

Forces:
N1 -2.651 1.617 -1.448
C2 2.945 -1.471 1.885
C3 1.774 -0.531 0.485
C4 -4.507 -0.628 -2.155
C5 0.046 -0.780 1.129
C6 -1.259 2.640 -4.921
C7 1.015 -7.889 -0.598
O8 -1.802 6.392 -0.191
H9 0.246 0.810 -0.305
H10 -0.759 0.098 0.507
H11 2.137 -0.173 0.099
H12 0.423 0.795 0.554
H13 0.168 0.940 0.950
H14 1.380 -2.416 3.738
H15 0.846 0.597 0.269